## Computed geometry (isolated molecules, Å, at the energy minimum)

16
C5H9ClO
H -1.4263 -1.9635 0.7156
C 0.9570 -0.1232 1.2972
H 0.7597 2.5368 -0.3090
C 0.1813 1.6254 -0.4264
H -1.3455 -0.6472 -1.7595
C 0.9926 0.4139 -0.1113
C 0.3495 -0.9177 0.1769
Cl -0.3762 1.6200 -2.1398
H -1.6537 -0.2329 0.5258
H -0.7146 1.6938 0.1820
H 1.9448 0.3717 -0.6210
O -1.5944 -1.3888 -1.1997
H 1.8795 -0.4638 1.7404
H 0.2723 0.3560 1.9840
H 0.9136 -1.7748 -0.1642
C -1.1394 -1.1056 0.1091

Structure: OC[C@@H]1C[C@@H]1CCl

35
C12H17NO4S
H 1.0800 0.4218 -2.8355
H 0.7135 4.0441 0.0024
O 0.4687 -3.6988 -0.0446
N 0.6833 0.0488 -1.9924
O 1.1292 -2.5767 3.1749
C 0.0754 -1.3873 -0.4313
C 0.0313 2.3162 -1.1033
H -0.7212 -4.5958 1.7019
O -0.8476 -2.5481 1.3682
C 0.0982 0.8086 -0.9911
H 0.6379 3.8753 -2.4550
C -1.4277 2.7866 -1.1193
C 0.3850 -3.5240 3.1780
H 1.7417 2.5081 -2.4475
H 1.2937 -3.4270 -1.8648
C 0.6907 -1.2655 -1.6684
H 0.3893 2.6413 1.0309
C -0.9064 0.2949 1.3198
H -1.7115 -3.6451 2.8292
H 1.8381 2.6783 0.0402
H -1.2520 1.3239 1.3045
H 0.3374 -0.6847 2.4662
C -0.0523 -2.6467 0.2680
H 0.5210 -4.3591 3.8849
H -1.9523 2.5131 -0.2067
H -1.7718 -0.3391 1.5143
S 1.3814 -2.4323 -2.7623
H -1.9633 2.3457 -1.9599
H -1.4654 3.8725 -1.2181
H 0.1741 2.3964 -3.2830
C -0.7919 -3.6528 2.2441
C 0.6879 2.7884 -2.4030
C -0.2986 -0.0604 -0.0033
C 0.7847 2.9570 0.0684
O 0.0195 0.2226 2.3939

Structure: CC(C)(C)c1[nH]c(S)c(C(=O)OCC=O)c1CO

17
C5H10OS
C 1.4386 -1.0419 1.7092
C -0.3552 -0.0983 0.2375
H -0.8975 0.1830 1.1487
C -0.7665 0.8932 -0.8296
S 2.0876 -0.7725 -0.8927
H -2.8803 0.8114 -0.4845
H 1.8387 0.2575 -1.7078
C 1.1349 -0.1369 0.5250
H 1.1303 -2.0666 1.4982
O -0.0013 1.7320 -1.2540
H 2.5033 -1.0457 1.9331
H -0.7171 -1.0914 -0.0399
C -2.1843 0.7858 -1.3232
H 1.4878 0.8732 0.7249
H -2.3176 -0.1744 -1.8228
H 0.8994 -0.7014 2.5930
H -2.4009 1.5931 -2.0153

Structure: CC(=O)C[C@@H](C)S

22
C6H11F3N2
N -0.4383 -1.0275 -0.0352
F 2.7328 0.7982 -0.0880
H 0.1995 -2.2745 -1.5751
H -1.3507 -2.8959 0.0982
F 2.0769 1.9670 1.6007
F 2.1571 2.8541 -0.3602
N -0.2903 1.9778 -0.6792
C -0.9479 -2.1311 0.7595
C 1.8602 1.7471 0.2920
C -1.6774 1.6086 -0.8939
C 0.6049 -1.4941 -0.9341
H -2.1082 1.0074 -0.0939
H -2.2492 2.5235 -1.0260
H 0.9496 -0.6770 -1.5651
H -0.7370 0.2788 1.5499
H 1.4712 -1.9006 -0.3918
H 0.9166 -0.3184 1.4383
C 0.4342 1.2740 0.0812
H -1.7486 -1.7792 1.4086
H -1.7419 1.0320 -1.8157
H -0.1688 -2.5906 1.3866
C 0.0553 0.0204 0.8433

Structure: C/N=C(\CN(C)C)C(F)(F)F